# Calculated bond lengths and angles (isolated molecules, atoms numbered as in the SMILES, hydrogens last)

## CC(=O)Nc1ccc(F)c(Cl)c1

bond: length (Å)
C1-C2: 1.510
C2=O3: 1.214
C2-N4: 1.372
N4-C5: 1.405
C5:C6: 1.396
C6:C7: 1.390
C7:C8: 1.381
C8-F9: 1.336
C8:C10: 1.388
C10-Cl11: 1.720
C10:C12: 1.386
C12:C5: 1.396

angle: value (degrees)
C1-C2-O3: 122.4
C1-C2-N4: 113.8
O3-C2-N4: 123.8
C2-N4-C5: 128.4
N4-C5-C6: 123.5
N4-C5-C12: 116.8
C6-C5-C12: 119.7
C5-C6-C7: 119.4
C6-C7-C8: 120.5
C7-C8-F9: 119.8
C7-C8-C10: 120.5
F9-C8-C10: 119.7
C8-C10-Cl11: 120.1
C8-C10-C12: 119.5

## CC(=O)Nc1ccc(F)c(S(=O)(=O)[C@@]2(C)CC(O)(O)C[C@@H]2Br)c1

bond: length (Å)
C1-C2: 1.509
C2=O3: 1.214
C2-N4: 1.373
N4-C5: 1.403
C5:C6: 1.398
C6:C7: 1.388
C7:C8: 1.381
C8-F9: 1.335
C8:C10: 1.391
C10-S11: 1.768
S11=O12: 1.440
S11=O13: 1.434
S11-C14: 1.804
C14-C15: 1.520
C14-C16: 1.554
C16-C17: 1.534
C17-O18: 1.396
C17-O19: 1.405
C17-C20: 1.525
C20-C21: 1.518
C21-Br22: 1.942
C10:C23: 1.392
C23:C5: 1.392
C21-C14: 1.557

angle: value (degrees)
C1-C2-O3: 122.4
C1-C2-N4: 114.1
O3-C2-N4: 123.5
C2-N4-C5: 128.1
N4-C5-C6: 123.6
N4-C5-C23: 117.2
C6-C5-C23: 119.3
C5-C6-C7: 119.8
C6-C7-C8: 120.5
C7-C8-F9: 118.4
C7-C8-C10: 120.6
F9-C8-C10: 121.1
C8-C10-S11: 124.0
C8-C10-C23: 119.0

## CC(=O)Nc1ccc(F)c(S(=O)(=O)[C@@]2(C)CC(O)(O)C[C@H]2Br)c1

bond: length (Å)
C1-C2: 1.509
C2=O3: 1.214
C2-N4: 1.373
N4-C5: 1.402
C5:C6: 1.398
C6:C7: 1.388
C7:C8: 1.383
C8-F9: 1.334
C8:C10: 1.392
C10-S11: 1.776
S11=O12: 1.444
S11=O13: 1.425
S11-C14: 1.822
C14-C15: 1.520
C14-C16: 1.537
C16-C17: 1.539
C17-O18: 1.398
C17-O19: 1.409
C17-C20: 1.550
C20-C21: 1.521
C21-Br22: 1.937
C10:C23: 1.392
C23:C5: 1.392
C21-C14: 1.544

angle: value (degrees)
C1-C2-O3: 122.4
C1-C2-N4: 114.0
O3-C2-N4: 123.5
C2-N4-C5: 128.2
N4-C5-C6: 123.7
N4-C5-C23: 117.0
C6-C5-C23: 119.3
C5-C6-C7: 119.6
C6-C7-C8: 120.6
C7-C8-F9: 118.4
C7-C8-C10: 120.6
F9-C8-C10: 121.0
C8-C10-S11: 123.2
C8-C10-C23: 118.8